# Calculated isomers of C14H19N3O4 (isolated molecules, 298.15 K, machine-learned potential, ±0.3 kcal/mol)

isomer                                          enthalpy above the lowest of these (kcal/mol)
Cc1nc(OC(=O)[C@H]2CC[C@H](/C=N/O)CC2)c(O)cc1N   0.0
Cc1nc(OC(=O)[C@H]2CC[C@H](/C=N\O)CC2)c(O)cc1N   0.3
Cc1nc(OC(=O)[C@H]2CC[C@@H](/C=N/O)CC2)c(O)cc1N  0.6
Cc1nc(OC(=O)[C@H]2CC[C@@H](/C=N\O)CC2)c(O)cc1N  1.8